Calculated enthalpies of isomers of C4H9B2N3O4 (isolated molecules, 298.15 K, from a machine-learned potential, ±0.6 kcal/mol):

isomer                  ΔH relative to the lowest isomer listed (kcal/mol)
CCn1nnc(B(O)O)c1B(O)O   26.6
CCOB(OB(O)O)c1nc[nH]n1  0.0